Isomers of C9H14F3N5O4S2, computed (isolated molecules, 298.15 K, ±0.3 kcal/mol)

isomer,ΔH relative to the lowest isomer listed (kcal/mol)
CC[C@H](N(C)C)S(=O)(=O)[C@@](O)(O/N=C/c1nnsn1)C(F)(F)F,0.0
CC[C@H](N(C)C)S(=O)(=O)[C@@](O)(O/N=C\c1nnsn1)C(F)(F)F,2.7
CC[C@H](N(C)C)S(=O)(=O)[C@](O)(O/N=C\c1nnsn1)C(F)(F)F,3.2
CC[C@H](N(C)C)S(=O)(=O)[C@](O)(O/N=C/c1nnsn1)C(F)(F)F,1.7